Calculated bonds broken and formed (isolated molecules, 298.15 K, bond dissociation enthalpies in kJ/mol, ±2 kJ/mol):

C=C(C)CC(=O)NCCCl + CCl (chloromethane) → C=C(C)C (isobutene) + O=C(CCl)NCCCl; broken C-C in C=C(C)CC(=O)NCCCl 403, C-Cl in CCl (chloromethane) 350; formed C-C in C=C(C)C (isobutene) 415, C-Cl in O=C(CCl)NCCCl 334; ΔH 753 - 749 = 4 kJ/mol